# Calculated weakest bonds (isolated molecules, 298.15 K, ±2 kJ/mol)

| molecule | weakest bond | bond dissociation enthalpy (kJ/mol) |
| --- | --- | --- |
| CC#CCC(=O)OOC(C)=O | O-O | 144 |
| CC1CC(=O)N([N+](=O)[O-])C1 | N-N | 196 |
| O=C1CC(Br)CCN1[N+](=O)[O-] | N-N | 187 |
| O=[N+]([O-])NCC(O)CF | N-N | 209 |
| CN(CF)[N+](=O)[O-] | N-N | 197 |